A distorted molecule: computed positions (Å), displacements from the relaxed shape (Å), forces (eV/Å, ±0.009) and work on the way back, half of force times distance (eV); atoms in the order of the SMILES, hydrogens last

# C=C(/C=C\OC(C)=O)OC(C)=O

atom	x (Å)	y (Å)	z (Å)	dx (Å)	dy (Å)	dz (Å)	Fx (eV/Å)	Fy (eV/Å)	Fz (eV/Å)	work (eV)
C1	1.312	0.247	-3.183	0.000	0.000	0.000	-0.026	-0.048	-0.016	0.000
C2	0.984	0.235	-1.889	0.000	0.000	0.000	0.095	0.111	0.078	0.000
C3	1.546	1.154	-0.914	0.000	0.000	0.000	0.552	0.602	-0.377	0.000
C4	1.351	1.225	0.405	0.000	0.000	0.000	0.781	0.465	-1.816	0.000
O5	0.528	0.344	0.941	0.018	-0.024	-0.134	-1.303	-0.227	4.738	0.326
C6	0.338	0.603	2.411	0.000	0.000	0.000	0.257	-0.088	-1.199	0.000
C7	-0.639	-0.376	2.980	0.000	0.000	0.000	0.052	-0.025	-0.317	0.000
O8	0.897	1.477	3.009	0.000	0.000	0.000	-0.314	-0.704	-0.943	0.000
O9	0.127	-0.766	-1.439	0.000	0.000	0.000	-0.159	-0.077	-0.079	0.000
C10	-1.126	-0.376	-1.082	0.000	0.000	0.000	0.125	-0.061	-0.074	0.000
C11	-1.892	-1.545	-0.544	0.000	0.000	0.000	0.007	0.028	0.004	0.000
O12	-1.531	0.745	-1.202	0.000	0.000	0.000	-0.056	0.039	0.000	0.000
H13	2.024	0.966	-3.554	0.000	0.000	0.000	-0.001	0.006	0.000	0.000
H14	0.874	-0.463	-3.866	0.000	0.000	0.000	0.003	0.002	-0.005	0.000
H15	2.227	1.888	-1.320	0.000	0.000	0.000	0.008	-0.008	-0.112	0.000
H16	1.833	1.962	1.026	0.000	0.000	0.000	-0.077	-0.045	0.161	0.000
H17	-0.721	-0.223	4.050	0.000	0.000	0.000	0.036	0.042	-0.013	0.000
H18	-0.309	-1.392	2.769	0.000	0.000	0.000	0.002	0.011	-0.023	0.000
H19	-1.608	-0.231	2.506	0.000	0.000	0.000	0.027	-0.003	-0.012	0.000
H20	-1.892	-2.353	-1.272	0.000	0.000	0.000	-0.003	-0.006	-0.006	0.000
H21	-1.400	-1.909	0.355	0.000	0.000	0.000	0.010	-0.011	0.008	0.000
H22	-2.907	-1.238	-0.321	0.000	0.000	0.000	-0.014	-0.004	0.002	0.000

Sum of the work: 0.326 eV. Energy above the relaxed shape: 0.356 eV